Bonds broken and formed, calculated (gas phase, 298.15 K, bond dissociation enthalpies in kJ/mol, ±2 kJ/mol):

CCCC(Br)c1ccc(C#N)cc1 + OO (hydrogen peroxide) → CO (methanol) + N#Cc1ccc(C(Br)CCO)cc1; broken C-C in CCCC(Br)c1ccc(C#N)cc1 376.6, O-O in OO (hydrogen peroxide) 209.5; formed C-O in CO (methanol) 384.1, C-O in N#Cc1ccc(C(Br)CCO)cc1 398.1; ΔH 586.1 - 782.2 = -196.1 kJ/mol

COCCOC(C)=N + [H][H] (hydrogen) → COC (dimethyl ether) + COC(C)=N; broken C-C in COCCOC(C)=N 357.5, H-H in [H][H] (hydrogen) 435.4; formed C-H in COC (dimethyl ether) 402.0, C-H in COC(C)=N 414.7; ΔH 792.9 - 816.7 = -23.8 kJ/mol